# Conformers, calculated (isolated molecules, atoms numbered as in the SMILES, hydrogens last, ±0.4 kJ/mol)

## C[Si](C)(C)[C@H]1C(=O)OC[C@H]1Cc1ccccc1

| conformer | shape | ΔE (kJ/mol) |
| --- | --- | --- |
| 1 | C1-Si2-C5-C6 -171°; C9-C10-C11-C12 -67°; C10-C11-C12-C13 -73° | 0.0 |
| 2 | C1-Si2-C5-C6 176°; C9-C10-C11-C12 -62°; C10-C11-C12-C13 -76° | 1.1 |
| 3 | C1-Si2-C5-C6 -60°; C9-C10-C11-C12 -175°; C10-C11-C12-C13 12° | 4.5 |
| 4 | C1-Si2-C5-C6 -48°; C9-C10-C11-C12 -163°; C10-C11-C12-C13 48° | 12.1 |

## C[Si](C)(C)[C@H]1C(=O)OC[C@@H]1Cc1ccccc1

| conformer | shape | ΔE (kJ/mol) |
| --- | --- | --- |
| 1 | C1-Si2-C5-C6 59°; C9-C10-C11-C12 -179°; C10-C11-C12-C13 -74° | 0.0 |
| 2 | C1-Si2-C5-C6 62°; C9-C10-C11-C12 -178°; C10-C11-C12-C13 105° | 0.1 |
| 3 | C1-Si2-C5-C6 -59°; C9-C10-C11-C12 67°; C10-C11-C12-C13 -106° | 2.8 |
| 4 | C1-Si2-C5-C6 -48°; C9-C10-C11-C12 61°; C10-C11-C12-C13 -103° | 4.7 |

## C[Si](C)(C)[C@H]1C(=O)OC[C@@H]1Cl

| conformer | shape | ΔE (kJ/mol) |
| --- | --- | --- |
| 1 | C1-Si2-C5-C6 62° | 0.0 |
| 2 | C1-Si2-C5-C6 -51° | 3.6 |

## C[Si](C)(C)[C@H]1CCOC1=O

| conformer | shape | ΔE (kJ/mol) |
| --- | --- | --- |
| 1 | C1-Si2-C5-C6 -179° | 0.0 |
| 2 | C1-Si2-C5-C6 172° | 0.9 |